Calculated bond dissociation enthalpy by substituent (gas phase, 298.15 K, from a machine-learned potential, ±0.6 kcal/mol)

substituent: molecule, product, bond dissociation enthalpy (kcal/mol)
- H: COCOCC(F)(F)F, [CH2]OC + [O]CC(F)(F)F, 89.8
- dimethylphosphino: CP(C)COCOCC(F)(F)F, [CH2]OCP(C)C + [O]CC(F)(F)F, 90.2
- 4-cyanophenyl: N#Cc1ccc(COCOCC(F)(F)F)cc1, [CH2]OCc1ccc(C#N)cc1 + [O]CC(F)(F)F, 90.3
- chloromethyl: FC(F)(F)COCOCCCl, [O]CC(F)(F)F + [CH2]OCCCl, 90.4
- chloro: FC(F)(F)COCOCCl, [O]CC(F)(F)F + [CH2]OCCl, 90.5
- bromo: FC(F)(F)COCOCBr, [O]CC(F)(F)F + [CH2]OCBr, 90.5
- methoxycarbonyl: COC(=O)COCOCC(F)(F)F, [CH2]OCC(=O)OC + [O]CC(F)(F)F, 91.8